**Geometry (calculated, gas phase, Å, at the energy minimum)**

NCCC[C@H](Cl)Oc1ccccc1, C10H14ClNO

27
NCCC[C@H](Cl)Oc1ccccc1
N -1.519 2.673 -3.240
C -0.201 2.062 -3.074
C -0.200 1.109 -1.889
C -0.426 1.837 -0.571
C -0.548 0.878 0.586
Cl -0.891 1.810 2.101
O 0.639 0.172 0.701
C 0.650 -1.002 1.414
C -0.400 -1.455 2.203
C -0.268 -2.673 2.868
C 0.892 -3.425 2.757
C 1.939 -2.954 1.968
C 1.822 -1.747 1.298
H -2.179 1.987 -3.584
H -1.485 3.411 -3.929
H 0.516 2.863 -2.888
H 0.142 1.524 -3.965
H -0.983 0.358 -2.037
H 0.748 0.572 -1.856
H 0.406 2.513 -0.364
H -1.333 2.435 -0.625
H -1.395 0.202 0.472
H -1.297 -0.870 2.332
H -1.083 -3.022 3.486
H 0.984 -4.365 3.281
H 2.849 -3.529 1.874
H 2.621 -1.364 0.681

Rotational constants (GHz): 1.206, 0.335, 0.284

Nc1ccc([C@H](Cl)CC[C@@H]2CO2)cc1, C11H14ClNO

28
Nc1ccc([C@H](Cl)CC[C@@H]2CO2)cc1
N -0.875 -4.142 1.100
C -0.256 -2.973 0.650
C -0.700 -2.328 -0.503
C -0.113 -1.138 -0.915
C 0.924 -0.561 -0.189
C 1.512 0.749 -0.624
Cl 3.302 0.595 -0.841
C 1.258 1.886 0.360
C -0.228 2.198 0.523
C -0.836 2.810 -0.704
C -2.223 2.557 -1.086
O -1.149 1.917 -1.783
C 1.363 -1.207 0.967
C 0.784 -2.395 1.384
H -1.316 -4.680 0.372
H -0.288 -4.723 1.675
H -1.508 -2.760 -1.079
H -0.476 -0.642 -1.805
H 1.132 1.007 -1.609
H 1.789 2.775 0.015
H 1.686 1.610 1.324
H -0.352 2.902 1.349
H -0.779 1.292 0.780
H -0.386 3.739 -1.043
H -2.819 1.894 -0.471
H -2.767 3.290 -1.666
H 2.183 -0.788 1.536
H 1.139 -2.884 2.282

Rotational constants (GHz): 0.739, 0.431, 0.313

Nc1ccc([C@H](Cl)CC[SiH3])cc1, C9H14ClNSi

26
Nc1ccc([C@H](Cl)CC[SiH3])cc1
N -0.216 2.882 -3.197
C 0.221 2.062 -2.157
C 0.384 2.566 -0.868
C 0.766 1.726 0.171
C 0.989 0.371 -0.042
C 1.362 -0.524 1.100
Cl 3.004 -1.238 0.827
C 0.382 -1.664 1.342
C -1.015 -1.152 1.697
Si -2.218 -2.545 2.028
C 0.825 -0.130 -1.334
C 0.445 0.698 -2.377
H -0.008 3.859 -3.072
H 0.046 2.565 -4.115
H 0.212 3.618 -0.678
H 0.894 2.138 1.164
H 1.465 0.070 2.006
H 0.775 -2.291 2.144
H 0.342 -2.287 0.446
H -1.403 -0.530 0.887
H -0.966 -0.512 2.583
H -3.553 -2.019 2.375
H -2.338 -3.401 0.829
H -1.729 -3.378 3.147
H 1.012 -1.177 -1.532
H 0.322 0.292 -3.372

Rotational constants (GHz): 0.846, 0.402, 0.309

Nc1ccc([C@H](Cl)CCc2cccs2)cc1, C13H14ClNS

30
Nc1ccc([C@H](Cl)CCc2cccs2)cc1
N 1.418 0.149 4.328
C 1.400 0.217 2.934
C 1.081 -0.904 2.169
C 1.009 -0.812 0.784
C 1.245 0.393 0.129
C 1.111 0.480 -1.361
Cl 2.697 0.914 -2.115
C 0.075 1.492 -1.830
C -1.323 1.184 -1.286
C -1.822 -0.180 -1.653
C -2.145 -1.210 -0.815
C -2.559 -2.386 -1.503
C -2.539 -2.228 -2.857
S -2.022 -0.654 -3.298
C 1.568 1.511 0.899
C 1.644 1.429 2.280
H 1.997 0.843 4.769
H 1.602 -0.769 4.696
H 0.887 -1.850 2.659
H 0.759 -1.691 0.204
H 0.873 -0.503 -1.760
H 0.376 2.490 -1.508
H 0.062 1.495 -2.920
H -2.013 1.947 -1.651
H -1.317 1.252 -0.197
H -2.081 -1.123 0.260
H -2.856 -3.301 -1.015
H -2.802 -2.944 -3.617
H 1.780 2.454 0.413
H 1.895 2.306 2.861

Rotational constants (GHz): 0.619, 0.275, 0.216

Nc1ccc([C@H](Cl)CCc2ccncc2)cc1, C14H15ClN2

32
Nc1ccc([C@H](Cl)CCc2ccncc2)cc1
N -0.822 3.675 4.002
C -0.872 2.753 2.956
C -0.103 2.935 1.807
C -0.115 1.981 0.798
C -0.881 0.825 0.908
C -0.832 -0.209 -0.175
Cl -2.482 -0.468 -0.879
C -0.273 -1.542 0.298
C -0.093 -2.579 -0.814
C 0.810 -2.083 -1.907
C 0.307 -1.635 -3.124
C 1.184 -1.142 -4.084
N 2.506 -1.064 -3.915
C 2.984 -1.496 -2.745
C 2.190 -2.005 -1.726
C -1.651 0.648 2.058
C -1.649 1.596 3.068
H -0.568 4.607 3.721
H -1.638 3.680 4.590
H 0.502 3.825 1.703
H 0.483 2.142 -0.090
H -0.240 0.169 -1.006
H -0.922 -1.946 1.076
H 0.694 -1.329 0.761
H 0.328 -3.485 -0.376
H -1.066 -2.837 -1.231
H -0.756 -1.665 -3.322
H 0.806 -0.790 -5.035
H 4.057 -1.433 -2.619
H 2.646 -2.342 -0.804
H -2.276 -0.230 2.156
H -2.255 1.444 3.952

Rotational constants (GHz): 0.813, 0.207, 0.187

Nc1ccc(CC[C@H](Cl)B(O)O)cc1, C9H13BClNO2

27
Nc1ccc(CC[C@H](Cl)B(O)O)cc1
N 3.589 3.163 1.058
C 2.803 2.051 0.733
C 2.253 1.251 1.734
C 1.428 0.183 1.407
C 1.124 -0.122 0.081
C 0.186 -1.246 -0.262
C -1.264 -0.771 -0.327
C -2.270 -1.881 -0.602
Cl -1.977 -2.609 -2.233
B -3.776 -1.386 -0.495
O -4.153 -0.868 0.704
O -4.667 -1.446 -1.514
C 1.677 0.685 -0.911
C 2.503 1.756 -0.597
H 4.061 3.082 1.944
H 4.232 3.434 0.333
H 2.473 1.467 2.772
H 1.016 -0.428 2.201
H 0.466 -1.686 -1.220
H 0.265 -2.035 0.490
H -1.540 -0.319 0.629
H -1.362 0.009 -1.086
H -2.103 -2.699 0.100
H -5.069 -0.584 0.699
H -4.275 -1.840 -2.299
H 1.463 0.470 -1.951
H 2.918 2.369 -1.388

Rotational constants (GHz): 1.336, 0.225, 0.208